Vibrations (computed, gas phase, harmonic):

N#C[C@H]1CCC[C@@H]1O[C@H]1OCNC[C@@H]1CN, C11H19N3O2:

Frequencies (harmonic, cm-1): 24, 32, 49, 74, 83, 114, 140, 152, 178, 210, 226, 251, 267, 318, 352, 397, 407, 440, 488, 530, 557, 597, 646, 675, 732, 773, 797, 813, 832, 847, 860, 886, 903, 907, 936, 951, 961, 974, 989, 1013, 1050, 1069, 1070, 1083, 1103, 1110, 1111, 1142, 1168, 1183, 1195, 1209, 1213, 1242, 1260, 1280, 1288, 1304, 1306, 1334, 1338, 1349, 1361, 1362, 1369, 1384, 1385, 1402, 1424, 1426, 1438, 1483, 1494, 1498, 1504, 1512, 1516, 1522, 1666, 2290, 2996, 3028, 3050, 3056, 3064, 3067, 3075, 3077, 3080, 3090, 3101, 3106, 3109, 3126, 3139, 3144, 3513, 3525, 3594
Zero-point energy: 806 kJ/mol
Entropy at 298.15 K (vibrations below 60 cm^-1 counted as 60): 528.2 J/(mol K)
Rotational constants (GHz): 1.081, 0.289, 0.258

CCc1ccc(C(N)=O)nc1, C8H10N2O:

Frequencies (harmonic, cm-1): 29, 70, 76, 183, 187, 235, 272, 332, 351, 381, 415, 496, 533, 586, 637, 654, 701, 723, 792, 811, 831, 884, 951, 987, 1005, 1045, 1076, 1093, 1100, 1136, 1179, 1246, 1266, 1302, 1319, 1363, 1393, 1415, 1436, 1496, 1505, 1514, 1522, 1597, 1618, 1647, 1763, 3040, 3046, 3087, 3121, 3123, 3156, 3176, 3223, 3599, 3750
Zero-point energy: 451 kJ/mol
Entropy at 298.15 K (vibrations below 60 cm^-1 counted as 60): 421.8 J/(mol K)
Rotational constants (GHz): 3.229, 0.581, 0.516

CCCOC(=O)c1cccc(C2CC2)c1, C13H16O2:

Frequencies (harmonic, cm-1): 21, 51, 59, 71, 81, 123, 151, 166, 211, 224, 289, 298, 347, 354, 387, 437, 441, 499, 557, 561, 673, 703, 765, 770, 776, 806, 824, 836, 884, 908, 913, 923, 937, 947, 952, 977, 1003, 1016, 1052, 1076, 1083, 1089, 1106, 1133, 1137, 1138, 1182, 1184, 1207, 1208, 1247, 1280, 1291, 1314, 1334, 1347, 1386, 1416, 1420, 1430, 1469, 1476, 1488, 1504, 1511, 1516, 1519, 1533, 1637, 1655, 1774, 3042, 3045, 3058, 3086, 3111, 3118, 3127, 3144, 3147, 3170, 3176, 3197, 3199, 3217, 3231, 3244
Zero-point energy: 690 kJ/mol
Entropy at 298.15 K (vibrations below 60 cm^-1 counted as 60): 509.3 J/(mol K)
Rotational constants (GHz): 0.776, 0.394, 0.273

C=C[C@H](O/C=C/CC(=O)O)[N+](=O)[O-], C7H9NO5:

Frequencies (harmonic, cm-1): 32, 37, 52, 57, 89, 92, 141, 203, 226, 257, 296, 323, 374, 406, 490, 522, 574, 595, 641, 657, 674, 708, 802, 813, 893, 905, 944, 960, 971, 1001, 1016, 1028, 1129, 1154, 1165, 1215, 1253, 1301, 1310, 1322, 1343, 1375, 1388, 1402, 1423, 1452, 1461, 1634, 1699, 1725, 1821, 3047, 3082, 3100, 3168, 3196, 3196, 3215, 3266, 3772
Zero-point energy: 433 kJ/mol
Entropy at 298.15 K (vibrations below 60 cm^-1 counted as 60): 490.2 J/(mol K)
Rotational constants (GHz): 1.548, 0.357, 0.337